## Bond lengths and angles, computed (isolated molecules, atoms numbered as in the SMILES, hydrogens last)

### COC(=O)c1cccc(S)n1

bond,length (Å)
C1-O2,1.432
O2-C3,1.330
C3=O4,1.208
C3-C5,1.499
C5:C6,1.387
C6:C7,1.391
C7:C8,1.382
C8:C9,1.400
C9-S10,1.761
C9:N11,1.327
N11:C5,1.338
C1-H12,1.087
C1-H13,1.087
C1-H14,1.083
C6-H15,1.078
C7-H16,1.080
C8-H17,1.080
S10-H18,1.337

angle,value (degrees)
C1-O2-C3,114.1
O2-C3-O4,124.2
O2-C3-C5,113.1
O4-C3-C5,122.7
C3-C5-C6,117.9
C3-C5-N11,118.1
C6-C5-N11,123.9
C5-C6-C7,117.9
C6-C7-C8,119.2
C7-C8-C9,118.2
C8-C9-S10,118.7
C8-C9-N11,123.4
S10-C9-N11,117.9
C9-N11-C5,117.4

### CS[C@H](Cl)c1ccc(/C=N\O)cc1NS(=O)(=O)[C@H]1CS[C@H](C#N)N1

bond,length (Å)
C1-S2,1.800
S2-C3,1.809
C3-Cl4,1.792
C3-C5,1.510
C5:C6,1.391
C6:C7,1.386
C7:C8,1.394
C8-C9,1.468
C9=N10,1.281
N10-O11,1.399
C8:C12,1.396
C12:C13,1.391
C13-N14,1.420
N14-S15,1.636
S15=O16,1.422
S15=O17,1.428
S15-C18,1.789
C18-C19,1.531
C19-S20,1.820
S20-C21,1.858
C21-C22,1.469
C22#N23,1.157
C21-N24,1.445
C13:C5,1.408
N24-C18,1.453
C1-H25,1.087
C1-H26,1.087
C1-H27,1.088
C3-H28,1.089
C6-H29,1.079
C7-H30,1.081
C9-H31,1.083
O11-H32,0.960
C12-H33,1.075
N14-H34,1.020
C18-H35,1.092
C19-H36,1.086
C19-H37,1.088
C21-H38,1.087
N24-H39,1.016

angle,value (degrees)
C1-S2-C3,101.1
S2-C3-Cl4,111.1
S2-C3-C5,113.7
Cl4-C3-C5,112.5
C3-C5-C6,122.2
C3-C5-C13,119.6
C6-C5-C13,118.2
C5-C6-C7,121.3
C6-C7-C8,120.4
C7-C8-C9,117.2
C7-C8-C12,119.0
C9-C8-C12,123.8
C8-C9-N10,131.5
C9-N10-O11,113.4